**Torsional profiles (calculated, isolated molecules, the rest relaxed at each angle, atoms numbered as in the SMILES, hydrogens last, ±0.1 kcal/mol)**

**CC/C=C/C(C)=O**

C3-C4-C5-C6 angle (degrees)	relative energy (kcal/mol)
-120	3.9
-60	3.9
0	0.0
60	3.9
120	3.9
180	0.5

**CS(=O)(=O)/C=C/CCl**

C5-C6-C7-Cl8 angle (degrees)	relative energy (kcal/mol)
-120	0.4
-60	2.4
0	0.0
60	2.4
120	0.4
180	2.9

**C=C/C=C/C=C/C#N**

C3-C4-C5-C6 angle (degrees)	relative energy (kcal/mol)
-120	6.2
-60	4.9
0	3.4
60	4.9
120	6.2
180	0.0